Heats of reaction, computed (gas phase, 298.15 K, ±0.8 kcal/mol):

reaction	ΔH (kcal/mol)
O=[N+]([O-])c1ccc(-n2cccc2)cc1 + nitric acid, O[N+](=O)[O-] = O=[N+]([O-])c1ccc(-n2cccc2)c([N+](=O)[O-])c1 + water, O	-20.6
O=[N+]([O-])c1ccc(-n2cccc2)cc1 + chlorine, ClCl = O=[N+]([O-])c1ccc(-n2cccc2)c(Cl)c1 + hydrogen chloride, Cl	-24.8
[SiH3]CO[SiH2]c1cccs1 + nitric acid, O[N+](=O)[O-] = O=[N+]([O-])c1ccsc1[SiH2]OC[SiH3] + water, O	-31.6
[SiH3]CO[SiH2]c1cccs1 + chlorine, ClCl = [SiH3]C(Cl)O[SiH2]c1cccs1 + hydrogen chloride, Cl	-32.0
[SiH3]CO[SiH2]c1cccs1 + chlorine, ClCl = [SiH3]CO[SiH2]c1cc(Cl)cs1 + hydrogen chloride, Cl	-27.4
[SiH3]CO[SiH2]c1cccs1 + nitric acid, O[N+](=O)[O-] = O=[N+]([O-])c1ccc([SiH2]OC[SiH3])s1 + water, O	-25.5
CC(=O)NN1CCC(C(=O)O)C1 + methylamine, CN = CNC(=O)C1CCN(NC(C)=O)C1 + water, O	-8.8
CC(=O)NN1CCC(C(=O)O)C1 + chlorine, ClCl = O=C(CCl)NN1CCC(C(=O)O)C1 + hydrogen chloride, Cl	-26.0
CC(=O)NN1CCC(C(=O)O)C1 + methane, C = CC(=O)NN1CCC(C)C1 + formic acid, O=CO	8.8
CC(=O)NN1CCC(C(=O)O)C1 = CC(=O)NN1CCCC1 + carbon dioxide, O=C=O	-6.0
CSC(NC(=O)c1ccccc1)C(C)(C)C + nitric acid, O[N+](=O)[O-] = CSC(NC(=O)c1ccc([N+](=O)[O-])cc1)C(C)(C)C + water, O	-29.5
CSC(NC(=O)c1ccccc1)C(C)(C)C + nitric acid, O[N+](=O)[O-] = CSC(NC(=O)c1ccccc1[N+](=O)[O-])C(C)(C)C + water, O	-25.1
CSC(NC(=O)c1ccccc1)C(C)(C)C + water, O = CSC(N)C(C)(C)C + benzoic acid, O=C(O)c1ccccc1	6.9
CSC(NC(=O)c1ccccc1)C(C)(C)C + hydrogen peroxide, OO = CS(=O)C(NC(=O)c1ccccc1)C(C)(C)C + water, O	-54.0